Calculated positions (Å), relaxed molecules. Atoms in the order of the SMILES, hydrogens last

CSCOC(=O)/C=C\N(C)C:

atom,x (Å),y (Å),z (Å)
C1,-0.886,-2.701,-1.811
S2,-2.674,-2.605,-1.598
C3,-2.875,-0.840,-1.367
O4,-2.401,-0.375,-0.107
C5,-1.193,0.259,-0.111
O6,-0.542,0.414,-1.125
C7,-0.892,0.755,1.217
C8,0.283,1.297,1.645
N9,1.527,1.199,1.142
C10,2.563,2.100,1.597
C11,1.922,0.195,0.178
H12,-0.373,-2.444,-0.887
H13,-0.557,-2.042,-2.609
H14,-0.661,-3.733,-2.070
H15,-3.947,-0.659,-1.381
H16,-2.380,-0.295,-2.166
H17,-1.727,0.811,1.896
H18,0.243,1.870,2.566
H19,2.886,2.765,0.794
H20,2.185,2.710,2.413
H21,3.429,1.536,1.946
H22,2.958,-0.075,0.381
H23,1.821,0.537,-0.849
H24,1.293,-0.684,0.303

Bonds of each atom but hydrogen, with their lengths:
C1: S2 1.803, H12 1.088, H13 1.086, H14 1.088
S2: C1 1.803, C3 1.791
C3: S2 1.791, O4 1.424, H15 1.087, H16 1.086
O4: C3 1.424, C5 1.364
C5: O4 1.364, O6 1.215, C7 1.449
O6: C5 1.215
C7: C5 1.449, C8 1.363, H17 1.078
C8: C7 1.363, N9 1.345, H18 1.085
N9: C8 1.345, C10 1.446, C11 1.447
C10: N9 1.446, H19 1.091, H20 1.087, H21 1.091
C11: N9 1.447, H22 1.090, H23 1.087, H24 1.088

Double bonds: C5=O6, C7=C8

Angles: C1–S2–C3 100°, S2–C3–O4 113°, C3–O4–C5 116°, O4–C5–O6 122°, O4–C5–C7 110°, O6–C5–C7 128°, C5–C7–C8 127°, C7–C8–N9 131°, C8–N9–C10 120°, C8–N9–C11 124°, C10–N9–C11 117°

COC(=O)[C@H](O)[C@H](O)Cc1ccc([N+](=O)[O-])cc1:

atom,x (Å),y (Å),z (Å)
C1,0.624,2.479,-0.650
O2,0.767,1.807,0.613
C3,1.718,0.884,0.649
O4,2.469,0.623,-0.261
C5,1.784,0.181,1.986
O6,2.858,-0.729,1.983
C7,0.499,-0.565,2.363
O8,0.712,-1.168,3.622
C9,0.069,-1.624,1.340
C10,-0.582,-1.080,0.097
C11,-1.804,-0.403,0.183
C12,-2.429,0.095,-0.950
C13,-1.815,-0.096,-2.180
N14,-2.464,0.433,-3.385
O15,-3.550,0.981,-3.250
O16,-1.879,0.298,-4.449
C17,-0.609,-0.763,-2.307
C18,0.001,-1.252,-1.157
H19,0.415,1.754,-1.431
H20,1.536,3.021,-0.888
H21,-0.208,3.161,-0.520
H22,1.950,0.940,2.755
H23,3.264,-0.668,1.109
H24,-0.298,0.164,2.501
H25,1.541,-1.654,3.560
H26,0.935,-2.233,1.077
H27,-0.638,-2.271,1.860
H28,-2.275,-0.271,1.148
H29,-3.372,0.615,-0.898
H30,-0.167,-0.890,-3.282
H31,0.948,-1.766,-1.239

Bonds of each atom but hydrogen, with their lengths:
C1: O2 1.438, H19 1.086, H20 1.087, H21 1.084
O2: C1 1.438, C3 1.326
C3: O2 1.326, O4 1.208, C5 1.512
O4: C3 1.208
C5: C3 1.512, O6 1.408, C7 1.533, H22 1.093
O6: C5 1.408, H23 0.966
C7: C5 1.533, O8 1.412, C9 1.534, H24 1.089
O8: C7 1.412, H25 0.963
C9: C7 1.534, C10 1.505, H26 1.091, H27 1.090
C10: C9 1.505, C11 1.400, C18 1.394
C11: C10 1.400, C12 1.386, H28 1.082
C12: C11 1.386, C13 1.388, H29 1.078
C13: C12 1.388, N14 1.467, C17 1.384
N14: C13 1.467, O15 1.224, O16 1.222
O15: N14 1.224
O16: N14 1.222
C17: C13 1.384, C18 1.391, H30 1.078
C18: C10 1.394, C17 1.391, H31 1.081

Double bonds: C3=O4, N14=O15
Aromatic bonds: C10:C11, C10:C18, C11:C12, C12:C13, C13:C17, C17:C18

Angles: C1–O2–C3 115°, O2–C3–O4 125°, O2–C3–C5 112°, O4–C3–C5 123°, C3–C5–O6 109°, C3–C5–C7 114°, O6–C5–C7 109°, C5–C7–O8 107°, C5–C7–C9 114°, O8–C7–C9 110°, C7–C9–C10 115°, C9–C10–C11 120°, C9–C10–C18 121°, C11–C10–C18 119°, C10–C11–C12 121°, C11–C12–C13 118°, C12–C13–N14 119°, C12–C13–C17 122°, N14–C13–C17 119°, C13–N14–O15 118°, C13–N14–O16 118°, O15–N14–O16 125°, C13–C17–C18 118°, C10–C18–C17 121°

N#CC(=O)/C=C/[C@H](O)C(F)(F)F:

atom,x (Å),y (Å),z (Å)
N1,-2.782,2.475,-1.023
C2,-2.712,1.341,-0.801
C3,-2.602,-0.110,-0.521
O4,-3.602,-0.785,-0.476
C5,-1.246,-0.631,-0.316
C6,-0.169,0.157,-0.356
C7,1.220,-0.350,-0.152
O8,1.194,-1.726,0.102
C9,1.886,0.391,1.006
F10,3.118,-0.096,1.206
F11,1.214,0.269,2.142
F12,2.002,1.691,0.724
H13,-1.173,-1.692,-0.126
H14,-0.266,1.221,-0.545
H15,1.819,-0.107,-1.037
H16,2.096,-2.045,0.172

Bonds of each atom but hydrogen, with their lengths:
N1: C2 1.158
C2: N1 1.158, C3 1.482
C3: C2 1.482, O4 1.207, C5 1.467
O4: C3 1.207
C5: C3 1.467, C6 1.335, H13 1.080
C6: C5 1.335, C7 1.493, H14 1.085
C7: C6 1.493, O8 1.399, C9 1.528, H15 1.096
O8: C7 1.399, H16 0.959
C9: C7 1.528, F10 1.340, F11 1.326, F12 1.335
F10: C9 1.340
F11: C9 1.326
F12: C9 1.335

Double bonds: C3=O4, C5=C6
Triple bond: N1#C2

Angles: N1–C2–C3 179°, C2–C3–O4 120°, C2–C3–C5 116°, O4–C3–C5 124°, C3–C5–C6 122°, C5–C6–C7 123°, C6–C7–O8 110°, C6–C7–C9 110°, O8–C7–C9 110°, C7–C9–F10 110°, C7–C9–F11 113°, C7–C9–F12 110°, F10–C9–F11 108°, F10–C9–F12 108°, F11–C9–F12 108°